## Vibrations (calculated, isolated molecules, harmonic)

### CN(/C=C/C(F)(F)F)CC=O, C6H8F3NO

Vibrational wavenumbers, cm⁻¹: 32, 37, 105, 124, 127, 172, 205, 243, 277, 342, 344, 429, 460, 486, 584, 587, 680, 723, 765, 791, 843, 902, 939, 980, 1072, 1117, 1148, 1152, 1158, 1242, 1274, 1298, 1342, 1374, 1398, 1415, 1439, 1452, 1470, 1496, 1529, 1725, 1794, 2919, 3023, 3027, 3073, 3098, 3133, 3193, 3230
Zero-point energy: 88.3 kcal/mol
Entropy at 298.15 K (vibrations below 60 cm^-1 counted as 60): 443.4 J/(mol K)
Rotational constants (GHz): 2.134, 0.510, 0.487

### CN(/C=C\C(F)(F)F)CC=O, C6H8F3NO

Vibrational wavenumbers, cm⁻¹: 38, 73, 88, 129, 148, 163, 178, 262, 292, 339, 351, 445, 485, 541, 601, 624, 677, 713, 734, 792, 818, 858, 958, 974, 1070, 1097, 1123, 1152, 1178, 1203, 1256, 1296, 1338, 1371, 1404, 1437, 1459, 1484, 1492, 1508, 1539, 1705, 1794, 2935, 3033, 3036, 3105, 3138, 3140, 3180, 3234
Zero-point energy: 88.6 kcal/mol
Entropy at 298.15 K (vibrations below 60 cm^-1 counted as 60): 438.8 J/(mol K)
Rotational constants (GHz): 1.828, 0.775, 0.668

### CN(/C=C/C(F)(F)F)CCC#N, C7H9F3N2

Vibrational wavenumbers, cm⁻¹: 28, 32, 72, 105, 120, 128, 194, 230, 271, 299, 340, 363, 387, 436, 467, 498, 574, 587, 590, 689, 790, 811, 844, 903, 942, 982, 1014, 1060, 1112, 1149, 1154, 1158, 1221, 1259, 1276, 1296, 1340, 1362, 1399, 1416, 1441, 1472, 1474, 1492, 1496, 1531, 1721, 2298, 3020, 3059, 3061, 3089, 3108, 3118, 3145, 3185, 3229
Zero-point energy: 99.8 kcal/mol
Entropy at 298.15 K (vibrations below 60 cm^-1 counted as 60): 466.0 J/(mol K)
Rotational constants (GHz): 1.871, 0.384, 0.383

### CN(/C=C\C(F)(F)F)CCC(=O)O, C7H10F3NO2

Vibrational wavenumbers, cm⁻¹: 21, 33, 40, 77, 87, 146, 155, 204, 237, 280, 319, 337, 380, 459, 486, 510, 529, 545, 604, 626, 626, 673, 684, 752, 798, 821, 887, 956, 974, 994, 1061, 1099, 1128, 1143, 1158, 1179, 1211, 1247, 1281, 1288, 1315, 1331, 1403, 1428, 1449, 1467, 1474, 1490, 1501, 1512, 1537, 1704, 1815, 3034, 3049, 3058, 3102, 3112, 3126, 3165, 3186, 3232, 3766
Zero-point energy: 110.5 kcal/mol
Entropy at 298.15 K (vibrations below 60 cm^-1 counted as 60): 484.4 J/(mol K)
Rotational constants (GHz): 1.348, 0.425, 0.388